Calculated reaction energies (isolated molecules, 298.15 K, from a machine-learned potential, ±0.03 eV):

| reaction | ΔH (eV) |
| --- | --- |
| NCCOC(Cl)C1CC1 + hydrogen chloride (Cl) → NCCOCC1CC1 + chlorine (ClCl) | 1.514 |
| NCCOCC1CC1Cl + hydrogen chloride (Cl) → NCCOCC1CC1 + chlorine (ClCl) | 1.196 |
| ethane (CC) + O=COC1CCCC1O → CC(=O)OC1CCCC1O + methane (C) | -0.445 |
| CC(=O)OC1=CCCC1 + water (O) → CC(=O)OC1CCCC1O | -0.577 |
| C=CC(NC(Br)C(Br)Br)C(C)C → C=CC(NC=CBr)C(C)C + bromine (BrBr) | 1.087 |
| CCC(NC=CBr)C(C)C → C=CC(NC=CBr)C(C)C + hydrogen ([H][H]) | 1.297 |
| CC(C)(C)c1cnc(Cc2cccc([N+](=O)[O-])c2)nc1 + water (O) → CC(C)(C)c1cnc(Cc2ccccc2)nc1 + nitric acid (O[N+](=O)[O-]) | 1.352 |
| CC(C)(C)c1cnc(Cc2ccccc2)nc1[N+](=O)[O-] + water (O) → CC(C)(C)c1cnc(Cc2ccccc2)nc1 + nitric acid (O[N+](=O)[O-]) | 1.043 |
| CCC1(Cl)C(=O)NC1OC(C)=O + hydrogen chloride (Cl) → CCC1C(=O)NC1OC(C)=O + chlorine (ClCl) | 1.221 |
| ethane (CC) + CC(=O)OC1NC(=O)C1C → CCC1C(=O)NC1OC(C)=O + methane (C) | -0.123 |
| CC(CO)C(C)(N)C#N → C=C(C)C(C)(N)C#N + water (O) | 0.390 |
| CC(C)(Br)C(C)(N)C#N → C=C(C)C(C)(N)C#N + hydrogen bromide (Br) | 0.754 |
| CN(CBr)C(=O)CS(=O)(=O)CCl + hydrogen chloride (Cl) → CN(CBr)C(=O)CS(C)(=O)=O + chlorine (ClCl) | 0.918 |
| CN(CN)C(=O)CS(C)(=O)=O + hydrogen bromide (Br) → CN(CBr)C(=O)CS(C)(=O)=O + ammonia (N) | -0.082 |
| acetic anhydride (CC(=O)OC(C)=O) + Cc1ccc(N)cc1 → CC(=O)OC(=O)Cc1ccc(N)cc1 + methane (C) | -0.163 |
| CC(=O)OC(=O)Cc1ccc(N)c(Cl)c1 + hydrogen chloride (Cl) → CC(=O)OC(=O)Cc1ccc(N)cc1 + chlorine (ClCl) | 1.314 |
| CSc1cscc1C + fluoroform (FC(F)F) → CSc1cscc1C(F)(F)F + methane (C) | -0.141 |
| CSc1c(C(F)(F)F)csc1[N+](=O)[O-] + water (O) → CSc1cscc1C(F)(F)F + nitric acid (O[N+](=O)[O-]) | 0.943 |
| CC(C)(C)C1CC(C(=O)OCCl)CCC1=O + hydrogen chloride (Cl) → COC(=O)C1CCC(=O)C(C(C)(C)C)C1 + chlorine (ClCl) | 1.213 |
| COC(=O)C1CCC(O)(O)C(C(C)(C)C)C1 → COC(=O)C1CCC(=O)C(C(C)(C)C)C1 + water (O) | 0.104 |
| CC(=O)Oc1cc(Cl)cc(CCS(C)(=O)=O)c1 + hydrogen chloride (Cl) → CC(=O)Oc1cccc(CCS(C)(=O)=O)c1 + chlorine (ClCl) | 1.248 |
| CC(=O)Oc1cccc(C(Cl)CS(C)(=O)=O)c1 + hydrogen chloride (Cl) → CC(=O)Oc1cccc(CCS(C)(=O)=O)c1 + chlorine (ClCl) | 1.231 |
| C#Cc1cnccc1C(O)Cl + hydrogen chloride (Cl) → C#Cc1cnccc1CO + chlorine (ClCl) | 1.373 |
| C#Cc1cnc(Cl)cc1CO + hydrogen chloride (Cl) → C#Cc1cnccc1CO + chlorine (ClCl) | 1.332 |